## Electron affinities of radicals (computed, gas phase, 298.15 K, machine-learned potential, ±2 kJ/mol)

radical: anion | electron affinity (kJ/mol)
- CSc1cc([S])cc(C(C)C)c1SC: CSc1cc([S-])cc(C(C)C)c1SC | 249